# Proton affinities, computed (isolated molecules, 298.15 K, ±1.8 kJ/mol)

## On1ccnn1

ion formed: atom; proton affinity (kJ/mol)
On1cc[nH+]n1: N; 887.8
On1ccn[nH+]1: N; 828.0
[OH2+]n1ccnn1: O; 623.6

## Sc1cnn[nH]1

Sc1c[nH+]n[nH]1: N; 888.8
Sc1cn[nH+][nH]1: N; 846.1
[SH2+]c1cnn[nH]1: S; 699.7

## [SiH3]n1ccnn1

[SiH3]n1cc[nH+]n1: N; 914.0
[SiH3]n1ccn[nH+]1: N; 869.8

## c1cn(C2CO2)nn1

c1cn(C2CO2)n[nH+]1: N; 907.9
c1cn(C2CO2)[nH+]n1: N; 862.1

## C1=NC1

C1=[NH+]C1: N; 803.7

## C1=NC1C1CC1

C1=[NH+]C1C1CC1: N; 839.5

## C1=NC1C1CO1

C1=[NH+]C1C1CO1: N; 818.3
C1=NC1C1C[OH+]1: O; 798.0

## C1=NC1c1ccccc1

C1=[NH+]C1c1ccccc1: N; 834.2

## C=C(C)C1C=N1

C=C(C)C1C=[NH+]1: N; 826.7

## C=CC1C=N1

C=CC1C=[NH+]1: N; 822.0